# Calculated conformers (isolated molecules, atoms numbered as in the SMILES, hydrogens last, ±0.4 kJ/mol)

## CN(CC(N)=O)C(=O)CC(N)=O

conformer: shape | ΔE (kJ/mol)
- 1: C1-N2-C3-C4 61°; N2-C3-C4-N5 95°; C3-C4-N5-H18 -1°; C1-N2-C7-O8 -1°; N2-C7-C9-C10 95°; hydrogen bond N5-H···O12 1.97 Å | 0.00
- 2: C1-N2-C3-C4 88°; N2-C3-C4-N5 78°; C3-C4-N5-H18 -173°; C1-N2-C7-O8 -176°; N2-C7-C9-C10 84°; hydrogen bond N5-H···O8 2.08 Å | 2.16
- 3: C1-N2-C3-C4 -85°; N2-C3-C4-N5 -76°; C3-C4-N5-H18 174°; C1-N2-C7-O8 170°; N2-C7-C9-C10 -158°; hydrogen bond N5-H···O8 2.11 Å; hydrogen bond N11-H···O8 1.91 Å | 2.32
- 4: C1-N2-C3-C4 77°; N2-C3-C4-N5 13°; C3-C4-N5-H18 176°; C1-N2-C7-O8 -175°; N2-C7-C9-C10 -79°; hydrogen bond N5-H···O12 2.04 Å | 3.70

## C[Si](C)(C)c1cc(F)cnn1

- 1: C1-Si2-C5-C6 1° | 0.00
- 2: C1-Si2-C5-C6 -180° | 3.47